A molecule relaxed and distorted: calculated positions (Å); atoms in the order of the SMILES, hydrogens last

C=CC[C@@H](C=C)O/C=C\c1cccs1

379 meV higher:
atom	x (Å)	y (Å)	z (Å)
C1	-1.335	-3.092	1.935
C2	-0.781	-2.226	1.089
C3	0.681	-1.904	1.065
C4	0.955	-0.425	1.300
C5	2.420	-0.122	1.342
C6	3.035	0.388	2.407
O7	0.331	0.264	0.207
C8	0.234	1.608	0.354
C9	-0.370	2.386	-0.554
C10	-0.989	1.943	-1.788
C11	-1.106	0.685	-2.336
C12	-1.801	0.684	-3.573
C13	-2.203	1.932	-3.956
S14	-1.738	3.114	-2.812
H15	-2.397	-3.289	1.921
H16	-0.737	-3.631	2.659
H17	-1.328	-1.761	0.462
H18	1.206	-2.481	1.827
H19	1.112	-2.166	0.094
H20	0.482	-0.106	2.235
H21	2.973	-0.350	0.438
H22	2.484	0.624	3.309
H23	4.099	0.577	2.409
H24	0.677	2.026	1.249
H25	-0.395	3.444	-0.334
H26	-0.703	-0.194	-1.862
H27	-1.992	-0.205	-4.155
H28	-2.742	2.215	-4.844

Relaxed:
atom	x (Å)	y (Å)	z (Å)
C1	-1.335	-3.092	1.935
C2	-0.781	-2.226	1.089
C3	0.681	-1.904	1.065
C4	0.955	-0.425	1.300
C5	2.420	-0.122	1.342
C6	3.035	0.388	2.407
O7	0.331	0.264	0.207
C8	0.234	1.608	0.354
C9	-0.370	2.386	-0.554
C10	-0.989	1.943	-1.788
C11	-1.106	0.685	-2.336
C12	-1.801	0.684	-3.573
C13	-2.203	1.932	-3.956
S14	-1.738	3.114	-2.812
H15	-2.397	-3.289	1.921
H16	-0.737	-3.631	2.659
H17	-1.403	-1.698	0.376
H18	1.206	-2.481	1.827
H19	1.112	-2.166	0.094
H20	0.482	-0.106	2.235
H21	2.973	-0.350	0.438
H22	2.484	0.624	3.309
H23	4.099	0.577	2.409
H24	0.677	2.026	1.249
H25	-0.395	3.444	-0.334
H26	-0.703	-0.194	-1.862
H27	-1.992	-0.205	-4.155
H28	-2.742	2.215	-4.844